Calculated tautomeric equilibria (isolated molecules, 298.15 K, ±1.4 to 4 kJ/mol)

tautomer A: tautomer B | ΔH (A to B) (kJ/mol) | ΔG (A to B) (kJ/mol)
O=C(c1ncsn1)C(CCc1cnncc1C(F)F)c1nc[nH]n1: O=C(c1ncsn1)C(CCc1cnncc1C(F)F)c1ncn[nH]1 | -12 | -12
O=C(C(CCc1cnncc1C(F)F)=C1N=CN=N1)C1N=CSN1: O=C(c1ncsn1)C(CCc1cnncc1C(F)F)c1ncn[nH]1 | -242 | -241
O=C(C(=CCc1cnncc1C(F)F)c1nc[nH]n1)C1N=CSN1: O=C(c1ncsn1)C(CCc1cnncc1C(F)F)c1ncn[nH]1 | -134 | -131
OC(=C(CCc1cnncc1C(F)F)c1ncn[nH]1)c1ncsn1: O=C(c1ncsn1)C(CCc1cnncc1C(F)F)c1ncn[nH]1 | 0 | -1
CC(=O)C=C1CC(=O)C=CC1=O: CC(=O)CC1=CC(=O)C=CC1=O | -25 | -24
CC(O)=CC1=CC(=O)C=CC1=O: CC(=O)CC1=CC(=O)C=CC1=O | -13 | -17
C=C(O)CC1=CC(=O)C=CC1=O: CC(=O)CC1=CC(=O)C=CC1=O | -46 | -51
C=C(O)C=C1CC(=O)C=CC1=O: CC(=O)CC1=CC(=O)C=CC1=O | -59 | -63
CC(C)=C1C=NCC(O)=C1: CC(C)c1cncc(O)c1 | -97 | -91
CC(C)=C1C=NC=C(O)C1: CC(C)c1cncc(O)c1 | -110 | -104
CC(C)=C1C=NCC(=O)C1: CC(C)c1cncc(O)c1 | -85 | -78
CC(C)C1=CC(=O)CN=C1: CC(C)c1cncc(O)c1 | -69 | -67
C=C(O)OC(C)Cc1ccc(F)cc1: CC(=O)OC(C)Cc1ccc(F)cc1 | -112 | -116
O=c1cc(O)[nH][nH]1: Oc1cc(O)[nH]n1 | -12 | -14
O=C1CC(O)=NN1: Oc1cc(O)[nH]n1 | 21 | 23
O=C1CC(=O)NN1: Oc1cc(O)[nH]n1 | 30 | 27
OC1=NN=C(O)C1: Oc1cc(O)[nH]n1 | -31 | -35
C=C(O)OC(COC)Cc1ccncc1: COCC(Cc1ccncc1)OC(C)=O | -111 | -113
C=C(O)C1C=C2C=CC(=S)C=C2O1: CC(=O)c1cc2ccc(S)cc2o1 | -147 | -151
CC(=O)c1cc2c(o1)=CC(=S)CC=2: CC(=O)c1cc2ccc(S)cc2o1 | -118 | -118
CC(O)=c1cc2c(o1)=CC(=S)C=C2: CC(=O)c1cc2ccc(S)cc2o1 | -92 | -97
CC(=O)C1C=C2C=CC(=S)C=C2O1: CC(=O)c1cc2ccc(S)cc2o1 | -98 | -101
N=C(O)c1ccnc(Cl)n1: NC(=O)c1ccnc(Cl)n1 | -50 | -52